## Electron affinities of radicals (computed, isolated molecules, 298.15 K, ±0.5 kcal/mol)

radical: anion | electron affinity (kcal/mol)
- N#Cc1ccc2nc([O])[nH]c2c1: N#Cc1ccc2nc([O-])[nH]c2c1 | 77.7
- N#Cc1ccc2c(c1)[N]C(O)=N2: N#Cc1ccc2nc(O)[n-]c2c1 | 84.8
- N#Cc1ccc2nc([S])[nH]c2c1: N#Cc1ccc2nc([S-])[nH]c2c1 | 78.0
- N#Cc1ccc2c(c1)[N]C(S)=N2: N#Cc1ccc2nc(S)[n-]c2c1 | 87.2
- N#Cc1ccc2c(c1)[N]C=N2: N#Cc1ccc2nc[n-]c2c1 | 89.0
- N#CC1=Nc2ccc(-c3ccccc3)cc2[N]1: N#Cc1nc2ccc(-c3ccccc3)cc2[n-]1 | 92.0
- N#CC1=Nc2ccc(Br)cc2[N]1: N#Cc1nc2ccc(Br)cc2[n-]1 | 96.7
- N#Cc1nc2ccc(C([O])=O)cc2[nH]1: N#Cc1nc2ccc(C(=O)[O-])cc2[nH]1 | 92.1
- N#CC1=Nc2ccc(C(=O)O)cc2[N]1: N#Cc1nc2ccc(C(=O)O)cc2[n-]1 | 98.2
- N#CC1=Nc2ccc(C(F)(F)F)cc2[N]1: N#Cc1nc2ccc(C(F)(F)F)cc2[n-]1 | 100.1
- N#Cc1nc2ccc(C([NH])=O)cc2[nH]1: N#Cc1nc2ccc(C([NH-])=O)cc2[nH]1 | 79.2
- N#CC1=Nc2ccc(C(N)=O)cc2[N]1: N#Cc1nc2ccc(C(N)=O)cc2[n-]1 | 96.7
- N#Cc1nc2ccc(C[NH])cc2[nH]1: N#Cc1nc2ccc(C[NH-])cc2[nH]1 | 32.4
- N#CC1=Nc2ccc(CN)cc2[N]1: N#Cc1nc2ccc(CN)cc2[n-]1 | 90.1
- N#CC1=Nc2ccc(F)cc2[N]1: N#Cc1nc2ccc(F)cc2[n-]1 | 91.6
- N#Cc1nc2ccc([NH])cc2[nH]1: N#Cc1nc2ccc([NH-])cc2[nH]1 | 52.0
- N#CC1=Nc2ccc(N)cc2[N]1: N#Cc1nc2ccc(N)cc2[n-]1 | 76.7
- N#Cc1nc2ccc([S])cc2[nH]1: N#Cc1nc2ccc([S-])cc2[nH]1 | 65.3
- N#CC1=Nc2ccc(S)cc2[N]1: N#Cc1nc2ccc(S)cc2[n-]1 | 88.7